Computed conformers (gas phase, atoms numbered as in the SMILES, hydrogens last, machine-learned potential, ±0.4 kJ/mol)

Nc1ccc([C@H]2C(=O)NC(=O)[C@@H]2CCO)cc1

conformer	shape	ΔE (kJ/mol)
1	H18-N1-C2-C3 27°; C4-C5-C6-C7 -49°; C10-C12-C13-C14 69°; C12-C13-C14-O15 -81°; C13-C14-O15-H29 56°; hydrogen bond O15-H···O11 1.88 Å	0.0
2	H18-N1-C2-C3 157°; C4-C5-C6-C7 -43°; C10-C12-C13-C14 -71°; C12-C13-C14-O15 45°; C13-C14-O15-H29 54°	1.4
3	H18-N1-C2-C3 157°; C4-C5-C6-C7 -65°; C10-C12-C13-C14 180°; C12-C13-C14-O15 -55°; C13-C14-O15-H29 87°	2.7
4	H18-N1-C2-C3 28°; C4-C5-C6-C7 -64°; C10-C12-C13-C14 168°; C12-C13-C14-O15 68°; C13-C14-O15-H29 -172°	7.3

Nc1ccc([C@H]2C(=O)NC(=O)[C@H]2Cl)cc1

conformer	shape	ΔE (kJ/mol)
1	H16-N1-C2-C3 25°; C4-C5-C6-C7 -34°	0.0
2	H16-N1-C2-C3 -157°; C4-C5-C6-C7 -54°	2.3

O=C(O)C[C@H]1C(=O)NC(=O)[C@H]1B(O)O

conformer	shape	ΔE (kJ/mol)
1	O1-C2-O3-H15 0°; O1-C2-C4-C5 0°; C2-C4-C5-C6 -64°; C9-C11-B12-O13 159°; C11-B12-O13-H21 176°; hydrogen bond O14-H···O10 1.94 Å	0.0
2	O1-C2-O3-H15 1°; O1-C2-C4-C5 15°; C2-C4-C5-C6 170°; C9-C11-B12-O13 26°; C11-B12-O13-H21 179°; hydrogen bond O14-H···O1 2.13 Å	20.8
3	O1-C2-O3-H15 1°; O1-C2-C4-C5 -9°; C2-C4-C5-C6 -57°; C9-C11-B12-O13 -6°; C11-B12-O13-H21 -180°	37.6
4	O1-C2-O3-H15 0°; O1-C2-C4-C5 114°; C2-C4-C5-C6 180°; C9-C11-B12-O13 60°; C11-B12-O13-H21 178°	41.4

O=C(O)C[C@H]1C(=O)NC(=O)[C@H]1CCl

conformer	shape	ΔE (kJ/mol)
1	O1-C2-O3-H14 0°; O1-C2-C4-C5 -9°; C2-C4-C5-C6 -54°; C9-C11-C12-Cl13 -168°	0.0
2	O1-C2-O3-H14 0°; O1-C2-C4-C5 -13°; C2-C4-C5-C6 158°; C9-C11-C12-Cl13 -168°	6.4
3	O1-C2-O3-H14 -1°; O1-C2-C4-C5 29°; C2-C4-C5-C6 75°; C9-C11-C12-Cl13 59°	7.2
4	O1-C2-O3-H14 0°; O1-C2-C4-C5 -151°; C2-C4-C5-C6 161°; C9-C11-C12-Cl13 58°	8.3
5	O1-C2-O3-H14 -178°; O1-C2-C4-C5 120°; C2-C4-C5-C6 83°; C9-C11-C12-Cl13 59°; hydrogen bond O3-H···O7 1.78 Å	11.7

O=C(O)C[C@H]1C(=O)NC(=O)[C@H]1CF

conformer	shape	ΔE (kJ/mol)
1	O1-C2-O3-H14 0°; O1-C2-C4-C5 5°; C2-C4-C5-C6 169°; C9-C11-C12-F13 60°	0.0
2	O1-C2-O3-H14 0°; O1-C2-C4-C5 -8°; C2-C4-C5-C6 -52°; C9-C11-C12-F13 -172°	4.2
3	O1-C2-O3-H14 0°; O1-C2-C4-C5 -15°; C2-C4-C5-C6 165°; C9-C11-C12-F13 -175°	6.8
4	O1-C2-O3-H14 -1°; O1-C2-C4-C5 31°; C2-C4-C5-C6 74°; C9-C11-C12-F13 61°	9.5

O=C(O)C[C@H]1C(=O)NC(=O)[C@@H]1CF

conformer	shape	ΔE (kJ/mol)
1	O1-C2-O3-H14 1°; O1-C2-C4-C5 -1°; C2-C4-C5-C6 -58°; C9-C11-C12-F13 179°	0.0
2	O1-C2-O3-H14 -1°; O1-C2-C4-C5 0°; C2-C4-C5-C6 175°; C9-C11-C12-F13 -63°	0.5
3	O1-C2-O3-H14 -2°; O1-C2-C4-C5 -149°; C2-C4-C5-C6 -72°; C9-C11-C12-F13 -66°	8.5
4	O1-C2-O3-H14 -1°; O1-C2-C4-C5 29°; C2-C4-C5-C6 75°; C9-C11-C12-F13 177°	10.6
5	O1-C2-O3-H14 -3°; O1-C2-C4-C5 106°; C2-C4-C5-C6 178°; C9-C11-C12-F13 179°	11.9